Computed conformers (gas phase, atoms numbered as in the SMILES, hydrogens last, ±0.004 eV):

CC(C)[C@@H]1CCCC[C@@H]1C(C)C

conformer: shape | energy above the lowest (eV)
- 1: C1-C2-C4-C5 -59°; C8-C9-C10-C11 50°; C2 on C4 axial; C10 on C9 equatorial | 0.000
- 2: C1-C2-C4-C5 161°; C8-C9-C10-C11 65°; C2 on C4 axial; C10 on C9 equatorial | 0.014
- 3: C1-C2-C4-C5 52°; C8-C9-C10-C11 -61°; C2 on C4 equatorial; C10 on C9 axial | 0.082
- 4: C1-C2-C4-C5 -171°; C8-C9-C10-C11 58° | 0.117
- 5: C1-C2-C4-C5 -85°; C8-C9-C10-C11 156°; C2 on C4 equatorial; C10 on C9 axial | 0.191

C[C@H]1C[C@H](P(C)C)CC[C@H]1NO

- 1: C3-C4-P5-C6 169°; C9-C10-N11-O12 -165°; C10-N11-O12-H32 -126°; C1 on C2 axial; P5 on C4 equatorial; N11 on C10 equatorial | 0.000
- 2: C3-C4-P5-C6 169°; C9-C10-N11-O12 -71°; C10-N11-O12-H32 124°; C1 on C2 equatorial; P5 on C4 axial; N11 on C10 axial | 0.038
- 3: C3-C4-P5-C6 56°; C9-C10-N11-O12 -165°; C10-N11-O12-H32 -126°; C1 on C2 axial; P5 on C4 equatorial; N11 on C10 equatorial | 0.044
- 4: C3-C4-P5-C6 -79°; C9-C10-N11-O12 -166°; C10-N11-O12-H32 -126°; C1 on C2 axial; P5 on C4 equatorial; N11 on C10 equatorial | 0.047
- 5: C3-C4-P5-C6 68°; C9-C10-N11-O12 -57°; C10-N11-O12-H32 -125°; C1 on C2 equatorial; P5 on C4 axial; N11 on C10 axial | 0.074

C[C@H]1C[C@H](P(C)C)CC[C@@H]1NO

- 1: C3-C4-P5-C6 69°; C9-C10-N11-O12 70°; C10-N11-O12-H32 -124°; C1 on C2 equatorial; P5 on C4 axial; N11 on C10 equatorial | 0.000
- 2: C3-C4-P5-C6 68°; C9-C10-N11-O12 163°; C10-N11-O12-H32 -123°; C1 on C2 equatorial; P5 on C4 axial; N11 on C10 equatorial | 0.062
- 3: C3-C4-P5-C6 159°; C9-C10-N11-O12 -57°; C10-N11-O12-H32 -125°; C1 on C2 equatorial; P5 on C4 axial; N11 on C10 equatorial | 0.113
- 4: C3-C4-P5-C6 -30°; C9-C10-N11-O12 -55°; C10-N11-O12-H32 -126°; C1 on C2 equatorial; P5 on C4 axial; N11 on C10 equatorial | 0.115
- 5: C3-C4-P5-C6 177°; C9-C10-N11-O12 57°; C10-N11-O12-H32 124° | 0.130

CNc1ccc(B(O)O)c(C(F)(F)F)c1

- 1: C1-N2-C3-C4 15°; C5-C6-B7-O8 134°; C6-B7-O8-H22 3°; C6-B7-O9-H23 -8°; C6-C10-C11-F12 -48° | 0.000
- 2: C1-N2-C3-C4 167°; C5-C6-B7-O8 -42°; C6-B7-O8-H22 -9°; C6-B7-O9-H23 3°; C6-C10-C11-F12 -169° | 0.002
- 3: C1-N2-C3-C4 15°; C5-C6-B7-O8 -162°; C6-B7-O8-H22 -178°; C6-B7-O9-H23 -176°; C6-C10-C11-F12 172° | 0.104
- 4: C1-N2-C3-C4 166°; C5-C6-B7-O8 -22°; C6-B7-O8-H22 176°; C6-B7-O9-H23 178°; C6-C10-C11-F12 -50° | 0.106